Electron affinities of radicals (computed, isolated molecules, 298.15 K, ±0.5 kcal/mol):

| radical | anion | electron affinity (kcal/mol) |
| --- | --- | --- |
| [C]#CN1CCC(CO)CC1=O | [C-]#CN1CCC(CO)CC1=O | 64.5 |
| C#CN1CCC(C[O])CC1=O | C#CN1CCC(C[O-])CC1=O | 57.7 |
| C#CN1CCC(CO)[CH]C1=O | C#CN1CCC(CO)[CH-]C1=O | 50.2 |
| [CH2]C(=O)c1cccc2ccc(Br)cc12 | [CH2-]C(=O)c1cccc2ccc(Br)cc12 | 54.1 |
| C1=NC(Cc2ccccc2)=C[N]1 | c1ccc(Cc2c[n-]cn2)cc1 | 61.1 |